Calculated heats of reaction (isolated molecules, 298.15 K, machine-learned potential, ±0.02 eV):

| reaction | heat of reaction (eV) |
| --- | --- |
| FC(F)Nc1ccco1 + nitric acid, O[N+](=O)[O-] ⇌ O=[N+]([O-])c1coc(NC(F)F)c1 + water, O | -1.155 |
| CC1C=C1F + hydrogen bromide, Br ⇌ CC1C(F)C1Br | -1.828 |
| Cc1cc(CO)on1 ⇌ Cc1cc(C=O)on1 + hydrogen, [H][H] | 0.774 |
| C#CCC(=O)ON=C + hydrogen, [H][H] ⇌ C#CCC(=O)ONC | -0.948 |
| COC=COC + hydrogen chloride, Cl ⇌ COCC(Cl)OC | -0.739 |
| O=C(O)CSCF + methylamine, CN ⇌ CNC(=O)CSCF + water, O | -0.370 |
| C=CC1CC(N)OC1=O + hydrogen, [H][H] ⇌ CCC1CC(N)OC1=O | -1.355 |